Calculated enthalpies of isomers (isolated molecules, 298.15 K):

**C12H19F3N2O2S2 (±1.3 kJ/mol)**

isomer	ΔH relative to the lowest isomer listed (kJ/mol)
O=S(=O)([C@@H]1C[C@@H]2SCCC[C@@H]21)[C@H]1NCCCN1C(F)(F)F	0.0
O=S(=O)([C@@H]1C[C@@H]2SCCC[C@@H]21)[C@@H]1NCCCN1C(F)(F)F	0.1
O=S(=O)([C@@H]1C[C@@H]2SCCC[C@H]21)[C@@H]1NCCCN1C(F)(F)F	11.6

**C13H19N3OS (±1.2 kJ/mol)**

isomer	ΔH relative to the lowest isomer listed (kJ/mol)
C=C[C@@H]1CCc2nnc(S)cc2[C@H](OCC)CN1	0.0
C=C[C@@H]1CCc2nnc(S)cc2[C@@H](OCC)CN1	0.5

**C12H15NOS (±3 kJ/mol)**

isomer	ΔH relative to the lowest isomer listed (kJ/mol)
O=C(c1ccccc1S)[C@@H]1CCCNC1	0.0
O=C(Cc1ccncc1)SCC1CCC1	56.2
C=C[C@@H](CC(C)=O)N/C=C\c1cccs1	112.4